Calculated conformers of C#C[C@@H]1C[C@@]2(N)C[C@@H](C(N)=O)C[C@@H](OCCCC)[C@]12C(N)=O (isolated molecules, atoms numbered as in the SMILES, hydrogens last, ±0.004 eV):

| conformer | shape | ΔE (eV) |
| --- | --- | --- |
| 1 | C4-C5-N6-H27 -33°; C7-C8-C9-N10 52°; C8-C9-N10-H32 175°; C12-C13-O14-C15 -114°; C13-O14-C15-C16 179°; hydrogen bond N21-H···O14 1.92 Å | 0.000 |
| 2 | C4-C5-N6-H27 -171°; C7-C8-C9-N10 53°; C8-C9-N10-H32 -2°; C12-C13-O14-C15 -89°; C13-O14-C15-C16 -86°; hydrogen bond N21-H···O14 1.94 Å | 0.024 |
| 3 | C4-C5-N6-H27 -32°; C7-C8-C9-N10 55°; C8-C9-N10-H32 -4°; C12-C13-O14-C15 -115°; C13-O14-C15-C16 75°; hydrogen bond N21-H···O14 1.91 Å | 0.032 |
| 4 | C4-C5-N6-H27 -33°; C7-C8-C9-N10 55°; C8-C9-N10-H32 178°; C12-C13-O14-C15 -134°; C13-O14-C15-C16 -175°; hydrogen bond N21-H···O14 1.91 Å | 0.040 |
| 5 | C4-C5-N6-H27 -163°; C7-C8-C9-N10 -41°; C8-C9-N10-H32 17°; C12-C13-O14-C15 -80°; C13-O14-C15-C16 -173°; C4 on C5 equatorial; N6 on C5 axial; C9 on C8 equatorial; O14 on C13 equatorial; C20 on C19 axial; C3 on C19 equatorial; hydrogen bond N21-H···O14 1.88 Å | 0.047 |